Conformers, calculated (isolated molecules, atoms numbered as in the SMILES, hydrogens last, ±0.004 eV)

COC(=O)C/N=C/c1ccco1

conformer: shape | energy above the lowest (eV)
1: C1-O2-C3-O4 1°; O2-C3-C5-N6 -148°; C3-C5-N6-C7 -97°; N6-C7-C8-C9 -2° | 0.000
2: C1-O2-C3-O4 1°; O2-C3-C5-N6 -145°; C3-C5-N6-C7 -92°; N6-C7-C8-C9 -3° | 0.001
3: C1-O2-C3-O4 1°; O2-C3-C5-N6 47°; C3-C5-N6-C7 -115°; N6-C7-C8-C9 -1° | 0.008
4: C1-O2-C3-O4 1°; O2-C3-C5-N6 -146°; C3-C5-N6-C7 -88°; N6-C7-C8-C9 180° | 0.033
5: C1-O2-C3-O4 2°; O2-C3-C5-N6 49°; C3-C5-N6-C7 -115°; N6-C7-C8-C9 -179° | 0.043

COC(=O)C/N=C\c1ccco1

1: C1-O2-C3-O4 1°; O2-C3-C5-N6 -174°; C3-C5-N6-C7 -71°; N6-C7-C8-C9 179° | 0.000
2: C1-O2-C3-O4 -1°; O2-C3-C5-N6 -21°; C3-C5-N6-C7 -76°; N6-C7-C8-C9 6° | 0.026
3: C1-O2-C3-O4 0°; O2-C3-C5-N6 162°; C3-C5-N6-C7 84°; N6-C7-C8-C9 -15° | 0.029
4: C1-O2-C3-O4 -2°; O2-C3-C5-N6 -5°; C3-C5-N6-C7 -71°; N6-C7-C8-C9 -179° | 0.031
5: C1-O2-C3-O4 2°; O2-C3-C5-N6 48°; C3-C5-N6-C7 -177°; N6-C7-C8-C9 -5° | 0.049

COC(=O)C/N=C/c1ccncc1

1: C1-O2-C3-O4 1°; O2-C3-C5-N6 -149°; C3-C5-N6-C7 -86°; N6-C7-C8-C9 0° | 0.000
2: C1-O2-C3-O4 1°; O2-C3-C5-N6 48°; C3-C5-N6-C7 -116°; N6-C7-C8-C9 0° | 0.012
3: C1-O2-C3-O4 -2°; O2-C3-C5-N6 -96°; C3-C5-N6-C7 -112°; N6-C7-C8-C9 -1° | 0.020

CO/C=N/CC(=O)O

1: C1-O2-C3-N4 0°; C3-N4-C5-C6 -139°; N4-C5-C6-O7 169°; C5-C6-O8-H15 2°; hydrogen bond O8-H···N4 1.95 Å | 0.000
2: C1-O2-C3-N4 -2°; C3-N4-C5-C6 -105°; N4-C5-C6-O7 21°; C5-C6-O8-H15 -177° | 0.038
3: C1-O2-C3-N4 -1°; C3-N4-C5-C6 -116°; N4-C5-C6-O7 -136°; C5-C6-O8-H15 178° | 0.061
4: C1-O2-C3-N4 0°; C3-N4-C5-C6 -179°; N4-C5-C6-O7 1°; C5-C6-O8-H15 -180° | 0.138
5: C1-O2-C3-N4 178°; C3-N4-C5-C6 139°; N4-C5-C6-O7 -170°; C5-C6-O8-H15 -2°; hydrogen bond O8-H···N4 1.95 Å | 0.206

CO/C=N\CC(=O)O

1: C1-O2-C3-N4 180°; C3-N4-C5-C6 -180°; N4-C5-C6-O7 180°; C5-C6-O8-H15 0°; hydrogen bond O8-H···N4 1.92 Å | 0.000
2: C1-O2-C3-N4 172°; C3-N4-C5-C6 -74°; N4-C5-C6-O7 7°; C5-C6-O8-H15 -180° | 0.085
3: C1-O2-C3-N4 -180°; C3-N4-C5-C6 179°; N4-C5-C6-O7 -1°; C5-C6-O8-H15 180° | 0.151

CO/C=N/CC(N)=O

1: C1-O2-C3-N4 0°; C3-N4-C5-C6 -133°; N4-C5-C6-N7 -12°; C5-C6-N7-H15 -177° | 0.000
2: C1-O2-C3-N4 2°; C3-N4-C5-C6 84°; N4-C5-C6-N7 137°; C5-C6-N7-H15 -15° | 0.147